Calculated geometry (gas phase, Å, at the energy minimum)

NCCOC(=O)NCC(F)(F)F, C5H9F3N2O2:

Rotational constants (GHz): 1.803, 0.435, 0.406

21
NCCOC(=O)NCC(F)(F)F C5H9F3N2O2
N 2.070 -1.755 1.657
C 0.625 -1.852 1.847
C -0.029 -2.299 0.563
O 0.167 -1.315 -0.472
C -0.727 -0.311 -0.482
O -1.665 -0.200 0.270
N -0.433 0.556 -1.493
C -1.136 1.796 -1.618
C -0.342 2.953 -1.054
F 0.826 3.095 -1.700
F -1.017 4.097 -1.189
F -0.060 2.790 0.237
H 2.275 -1.032 0.980
H 2.518 -1.477 2.519
H 0.426 -2.613 2.603
H 0.150 -0.924 2.179
H 0.454 -3.194 0.183
H -1.095 -2.463 0.700
H 0.414 0.401 -2.009
H -2.068 1.721 -1.063
H -1.352 2.025 -2.660

NCCOC(=O)NCC1CC1, C7H14N2O2:

Rotational constants (GHz): 2.009, 0.614, 0.527

25
NCCOC(=O)NCC1CC1 C7H14N2O2
N 1.319 2.465 -0.043
C 2.088 2.264 -1.262
C 1.485 1.297 -2.266
O 1.332 -0.003 -1.680
C 0.097 -0.299 -1.211
O -0.868 0.429 -1.294
N 0.099 -1.536 -0.661
C -1.030 -2.004 0.121
C -0.924 -1.672 1.584
C -1.262 -0.279 2.036
C -2.186 -1.422 2.359
H 1.325 1.617 0.508
H 0.348 2.640 -0.270
H 3.083 1.918 -0.982
H 2.214 3.224 -1.766
H 0.513 1.644 -2.611
H 2.149 1.161 -3.118
H 0.995 -1.976 -0.553
H -1.919 -1.535 -0.299
H -1.121 -3.081 -0.022
H -0.124 -2.172 2.115
H -1.575 0.419 1.274
H -0.686 0.144 2.845
H -2.232 -1.767 3.380
H -3.119 -1.476 1.817

NCCOC(=O)NCO, C4H10N2O3:

Rotational constants (GHz): 4.831, 0.685, 0.643

19
NCCOC(=O)NCO C4H10N2O3
N 0.249 1.867 2.593
C 1.401 1.208 1.989
C 0.966 -0.055 1.296
O 0.105 0.345 0.213
C -0.359 -0.670 -0.534
O -0.085 -1.837 -0.355
N -1.186 -0.223 -1.519
C -1.577 -1.175 -2.530
O -0.505 -1.643 -3.308
H 0.537 2.692 3.099
H -0.386 2.172 1.867
H 2.095 0.926 2.781
H 1.948 1.832 1.274
H 0.407 -0.699 1.971
H 1.813 -0.605 0.891
H -1.102 0.747 -1.767
H -2.079 -2.000 -2.029
H -2.268 -0.681 -3.206
H 0.026 -2.198 -2.729

NCNC(=O)OCCl, C3H7ClN2O2:

Rotational constants (GHz): 3.689, 0.822, 0.765

15
NCNC(=O)OCCl C3H7ClN2O2
N 0.386 2.520 0.234
C 1.181 1.460 0.794
N 1.064 0.152 0.155
C -0.103 -0.515 0.221
O -1.075 -0.172 0.849
O -0.032 -1.669 -0.516
C -1.247 -2.342 -0.660
Cl -2.160 -1.720 -2.060
H -0.595 2.287 0.307
H 0.602 2.667 -0.742
H 2.232 1.733 0.752
H 0.898 1.341 1.836
H 1.741 -0.157 -0.519
H -1.875 -2.209 0.213
H -1.015 -3.378 -0.864

NCNC(=O)OCF, C3H7FN2O2:

Rotational constants (GHz): 6.168, 0.965, 0.926

15
NCNC(=O)OCF C3H7FN2O2
N 2.525 0.749 -0.249
C 1.938 -0.535 0.029
N 0.602 -0.522 0.616
C -0.450 -0.116 -0.116
O -0.418 0.198 -1.281
O -1.580 -0.088 0.660
C -2.761 0.180 -0.030
F -3.266 -0.987 -0.535
H 2.574 1.319 0.584
H 1.965 1.241 -0.932
H 2.574 -1.083 0.719
H 1.882 -1.088 -0.905
H 0.460 -0.692 1.594
H -3.464 0.565 0.702
H -2.581 0.858 -0.858

NCOC(=O)NCC=O, C4H8N2O3:

Rotational constants (GHz): 4.751, 0.738, 0.672

17
NCOC(=O)NCC=O C4H8N2O3
N 1.048 0.698 -2.861
C 0.911 -0.521 -2.156
O 0.568 -0.389 -0.743
C -0.696 0.031 -0.530
O -1.493 0.279 -1.409
N -0.952 0.147 0.794
C -0.037 -0.212 1.836
C -0.684 -0.015 3.177
O -1.818 0.371 3.319
H 0.167 1.188 -2.905
H 1.754 1.297 -2.459
H 1.856 -1.052 -2.126
H 0.143 -1.128 -2.623
H -1.881 0.425 1.062
H 0.877 0.389 1.811
H 0.283 -1.257 1.770
H -0.047 -0.250 4.044